Computed isomers (gas phase, 298.15 K)

C9H19ClOSi (±0.9 kJ/mol)

{"isomer": "C[Si](C)(C)[C@@]1(CO)CCC[C@@H]1Cl", "enthalpy_above_the_lowest_of_these_kj_per_mol": 0}
{"isomer": "C[Si](C)(C)[C@@]1(CO)CCC[C@H]1Cl", "enthalpy_above_the_lowest_of_these_kj_per_mol": 4}

C13H18FNO (±1.1 kJ/mol)

{"isomer": "C=C[C@@]1(CCO)CC[C@H](C)c2[nH]cc(F)c21", "enthalpy_above_the_lowest_of_these_kj_per_mol": 0}
{"isomer": "C=C[C@@]1(CCO)CC[C@@H](C)c2[nH]cc(F)c21", "enthalpy_above_the_lowest_of_these_kj_per_mol": 1}

C16H13NO (±3 kJ/mol)

{"isomer": "N#Cc1cccc(C(=O)CCc2ccccc2)c1", "enthalpy_above_the_lowest_of_these_kj_per_mol": 0}
{"isomer": "Nc1ccc(-c2cccc(-c3ccco3)c2)cc1", "enthalpy_above_the_lowest_of_these_kj_per_mol": 9}
{"isomer": "N#Cc1ccc(C/C(O)=C/c2ccccc2)cc1", "enthalpy_above_the_lowest_of_these_kj_per_mol": 35}
{"isomer": "c1ccc(Cc2cccnc2-c2ccco2)cc1", "enthalpy_above_the_lowest_of_these_kj_per_mol": 51}
{"isomer": "N#CC/C=C/c1cccc(Oc2ccccc2)c1", "enthalpy_above_the_lowest_of_these_kj_per_mol": 89}
{"isomer": "C=C/C=C(\\C(=O)c1ccccc1)c1ccncc1", "enthalpy_above_the_lowest_of_these_kj_per_mol": 101}

C16H23N3O2 (±1.3 kJ/mol)

{"isomer": "C#CN(C)[C@@H]1CCCCC[C@H]1Oc1ccnnc1CCO", "enthalpy_above_the_lowest_of_these_kj_per_mol": 0}
{"isomer": "C#CN(C)[C@@H]1CCCCC[C@@H]1Oc1ccnnc1CCO", "enthalpy_above_the_lowest_of_these_kj_per_mol": 2}

C10H16N2OS (±1 kJ/mol)

{"isomer": "CCO[C@@]12CCCC[C@@H]1N(C#N)CS2", "enthalpy_above_the_lowest_of_these_kj_per_mol": 0}
{"isomer": "CCO[C@@]12CCCC[C@H]1N(C#N)CS2", "enthalpy_above_the_lowest_of_these_kj_per_mol": 2}

C8H14 (±0.8 kJ/mol)

{"isomer": "CC[C@@H]1C[C@H]1C1CC1", "enthalpy_above_the_lowest_of_these_kj_per_mol": 0}
{"isomer": "CC[C@@H]1C[C@@H]1C1CC1", "enthalpy_above_the_lowest_of_these_kj_per_mol": 5}

C3H7O3P (±0.7 kJ/mol)

{"isomer": "C/C=C/P(=O)(O)O", "enthalpy_above_the_lowest_of_these_kj_per_mol": 0}
{"isomer": "C/C=C\\P(=O)(O)O", "enthalpy_above_the_lowest_of_these_kj_per_mol": 7}

C14H14O2 (±1.1 kJ/mol)

{"isomer": "C=C/C=C(/C(=O)CC(C)=O)c1ccccc1", "enthalpy_above_the_lowest_of_these_kj_per_mol": 0}
{"isomer": "C=C/C=C(\\C(=O)CC(C)=O)c1ccccc1", "enthalpy_above_the_lowest_of_these_kj_per_mol": 8}